Distorted molecules, calculated positions (Å), relaxed positions (Å), forces (eV/Å, ±0.009) and work on the way back, half of force times distance (eV). Atoms in the order of the SMILES, hydrogens last

# C=CC/C(Cc1ccc(C)cc1)=N\O

C1: at (-3.931, -0.645, 0.009); relaxed (-3.932, -0.620, -0.009); force (0.482, -0.276, -0.846); work (0.004)
C2: at (-3.330, -0.005, 0.990); relaxed (-3.339, -0.010, 1.017); force (0.125, 0.369, 1.145); work (0.014)
C3: at (-1.871, -0.100, 1.313); relaxed (-1.873, -0.122, 1.322); force (0.114, -0.749, 1.189); work (0.013)
C4: at (-1.209, 1.217, 1.124); relaxed (-1.207, 1.215, 1.139); force (0.117, 0.967, 1.318); work (0.009)
C5: at (-0.644, 1.547, -0.215); relaxed (-0.647, 1.560, -0.209); force (0.426, 1.045, 0.300); work (0.007)
C6: at (0.540, 0.700, -0.557); relaxed (0.522, 0.676, -0.567); force (-0.667, -0.717, -0.750); work (0.018)
C7: at (1.690, 0.766, 0.197); relaxed (1.702, 0.738, 0.175); force (1.570, -2.909, -2.259); work (0.075)
C8: at (2.768, -0.128, -0.152); relaxed (2.774, -0.090, -0.129); force (-1.099, 2.354, 1.463); work (0.058)
C9: at (2.674, -1.002, -1.208); relaxed (2.702, -1.007, -1.178); force (3.225, -0.675, 1.540); work (0.070)
C10: at (3.870, -1.874, -1.523); relaxed (3.875, -1.882, -1.519); force (-0.094, -0.973, -0.621); work (0.002)
C11: at (1.536, -1.086, -1.882); relaxed (1.521, -1.071, -1.913); force (-3.634, 0.100, -2.340); work (0.064)
C12: at (0.449, -0.235, -1.606); relaxed (0.446, -0.240, -1.611); force (-0.177, 0.115, 0.159); work (0.000)
N13: at (-1.094, 2.119, 2.062); relaxed (-1.107, 2.111, 2.046); force (0.176, -0.491, -1.587); work (0.014)
O14: at (-1.680, 1.723, 3.253); relaxed (-1.689, 1.684, 3.259); force (-0.758, -2.306, -1.131); work (0.045)
H15: at (-3.372, -1.268, -0.683); relaxed (-3.371, -1.261, -0.677); force (-0.076, -0.015, 0.142); work (0.000)
H16: at (-4.961, -0.492, -0.197); relaxed (-4.989, -0.501, -0.199); force (-0.725, -0.027, -0.062); work (0.010)
H17: at (-3.907, 0.627, 1.665); relaxed (-3.914, 0.630, 1.676); force (0.061, -0.029, -0.200); work (-0.001)
H18: at (-1.401, -0.849, 0.681); relaxed (-1.408, -0.842, 0.647); force (0.100, 0.002, -0.189); work (0.003)
H19: at (-1.703, -0.425, 2.380); relaxed (-1.727, -0.457, 2.349); force (-0.358, 0.324, -1.020); work (0.015)
H20: at (-1.403, 1.426, -0.973); relaxed (-1.435, 1.439, -0.954); force (-0.343, 0.000, -0.214); work (0.003)
H21: at (-0.340, 2.604, -0.182); relaxed (-0.349, 2.609, -0.198); force (-0.182, -0.245, -0.123); work (0.001)
H22: at (1.762, 1.418, 0.987); relaxed (1.773, 1.434, 1.001); force (0.275, 1.363, 1.711); work (0.024)
H23: at (3.674, -0.040, 0.434); relaxed (3.681, -0.027, 0.460); force (0.073, -0.199, -0.081); work (-0.002)
H24: at (3.554, -2.862, -1.956); relaxed (3.549, -2.816, -1.974); force (0.226, 0.942, 0.290); work (0.018)
H25: at (4.550, -1.400, -2.241); relaxed (4.538, -1.383, -2.227); force (-0.264, -0.027, 0.013); work (0.001)
H26: at (4.484, -2.108, -0.652); relaxed (4.459, -2.119, -0.631); force (-0.233, 0.150, 0.131); work (0.003)
H27: at (1.420, -1.789, -2.708); relaxed (1.437, -1.779, -2.727); force (0.132, 0.097, 0.232); work (-0.001)
H28: at (-0.504, -0.280, -2.183); relaxed (-0.465, -0.308, -2.195); force (0.960, -0.110, 0.431); work (0.018)
H29: at (-1.510, 2.414, 3.833); relaxed (-1.529, 2.439, 3.827); force (0.548, 1.920, 1.361); work (0.015)

Sum of the work: 0.503 eV. Energy above the relaxed shape: 0.498 eV

# N#C/C=C\[C@H](O)[C@@H]1CO1

N1: at (2.478, -1.664, 0.493); relaxed (2.478, -1.664, 0.493); force (0.036, -0.037, -0.031); work (0.000)
C2: at (1.856, -0.913, 1.118); relaxed (1.856, -0.913, 1.118); force (-0.051, 0.053, 0.045); work (0.000)
C3: at (1.065, 0.010, 1.874); relaxed (1.065, 0.010, 1.874); force (0.036, -0.023, 0.007); work (0.000)
C4: at (0.196, 0.836, 1.283); relaxed (0.196, 0.836, 1.283); force (-0.035, 0.036, 0.018); work (0.000)
C5: at (-0.064, 0.880, -0.189); relaxed (-0.064, 0.880, -0.189); force (0.149, -0.181, 0.017); work (0.000)
O6: at (-0.559, 2.174, -0.481); relaxed (-0.559, 2.174, -0.481); force (-0.029, -0.082, -0.029); work (0.000)
C7: at (-1.070, -0.164, -0.599); relaxed (-1.070, -0.164, -0.599); force (-0.169, -1.098, -0.614); work (0.000)
C8: at (-0.704, -1.430, -1.323); relaxed (-0.655, -1.359, -1.326); force (3.764, 5.277, -0.117); work (0.280)
O9: at (-1.250, -0.249, -2.014); relaxed (-1.250, -0.249, -2.014); force (-0.099, -0.735, 0.440); work (0.000)
H10: at (1.199, 0.002, 2.945); relaxed (1.199, 0.002, 2.945); force (-0.004, -0.003, -0.014); work (0.000)
H11: at (-0.390, 1.516, 1.889); relaxed (-0.390, 1.516, 1.889); force (0.017, -0.013, -0.015); work (0.000)
H12: at (0.863, 0.687, -0.739); relaxed (0.863, 0.687, -0.739); force (0.000, 0.006, -0.001); work (0.000)
H13: at (-0.800, 2.179, -1.412); relaxed (-0.800, 2.179, -1.412); force (0.004, 0.011, 0.006); work (0.000)
H14: at (-1.995, -0.179, -0.030); relaxed (-1.995, -0.179, -0.030); force (-0.049, 0.141, -0.015); work (0.000)
H15: at (0.396, -1.514, -1.528); relaxed (0.396, -1.514, -1.528); force (-1.281, -0.353, 0.211); work (0.000)
H16: at (-1.273, -2.245, -1.282); relaxed (-1.273, -2.245, -1.282); force (-2.291, -3.000, 0.092); work (0.000)

Sum of the work: 0.280 eV. Energy above the relaxed shape: 0.266 eV

# CC(C)(C)[C@](N)(C#N)Cc1ccc(C#N)cc1

C1: at (2.478, -0.706, 1.664); relaxed (2.449, -0.725, 1.709); force (-2.374, -1.057, 2.992); work (0.112)
C2: at (1.337, 0.331, 1.875); relaxed (1.364, 0.335, 1.907); force (1.211, -0.405, -0.015); work (0.015)
C3: at (0.454, -0.036, 3.092); relaxed (0.501, -0.042, 3.111); force (4.327, -3.523, -1.126); work (0.102)
C4: at (2.027, 1.637, 2.204); relaxed (2.040, 1.678, 2.199); force (0.457, 2.793, -1.303); work (0.063)
C5: at (0.527, 0.476, 0.513); relaxed (0.491, 0.470, 0.615); force (-2.745, -1.493, 3.933); work (0.254)
N6: at (1.314, 0.883, -0.516); relaxed (1.316, 0.936, -0.495); force (1.744, 1.633, -1.246); work (0.032)
C7: at (-0.680, 1.375, 0.856); relaxed (-0.606, 1.433, 0.899); force (4.609, -2.945, -1.463); work (0.054)
N8: at (-1.479, 2.105, 1.147); relaxed (-1.453, 2.195, 1.103); force (-3.574, 3.039, 1.200); work (0.064)
C9: at (-0.109, -0.857, 0.164); relaxed (-0.151, -0.874, 0.202); force (-3.896, 0.485, 1.887); work (0.114)
C10: at (-0.954, -0.820, -1.082); relaxed (-0.958, -0.795, -1.066); force (-0.995, 0.348, 0.371); work (0.009)
C11: at (-2.333, -0.377, -1.075); relaxed (-2.289, -0.371, -1.046); force (3.373, -0.234, 6.177); work (0.163)
C12: at (-3.035, -0.285, -2.148); relaxed (-3.023, -0.281, -2.218); force (-1.697, -0.040, -5.555); work (0.184)
C13: at (-2.446, -0.607, -3.403); relaxed (-2.431, -0.622, -3.435); force (2.250, -0.805, -1.549); work (0.048)
C14: at (-3.271, -0.489, -4.611); relaxed (-3.186, -0.533, -4.651); force (5.409, -0.621, 9.045); work (0.063)
N15: at (-3.767, -0.445, -5.582); relaxed (-3.792, -0.462, -5.635); force (-4.590, 0.462, -8.401); work (0.276)
C16: at (-1.027, -1.065, -3.564); relaxed (-1.105, -1.054, -3.470); force (-5.385, 2.208, 7.216); work (0.561)
C17: at (-0.367, -1.180, -2.263); relaxed (-0.380, -1.139, -2.289); force (-0.146, -0.158, -3.700); work (0.046)
H18: at (3.167, -0.753, 2.511); relaxed (3.152, -0.670, 2.540); force (0.005, 0.588, -0.094); work (0.023)
H19: at (2.956, -0.514, 0.792); relaxed (2.995, -0.559, 0.783); force (1.612, 0.413, -2.564); work (0.034)
H20: at (2.059, -1.718, 1.680); relaxed (2.036, -1.733, 1.700); force (-0.004, 0.026, -0.434); work (-0.004)
H21: at (1.096, -0.134, 3.978); relaxed (1.135, -0.109, 3.994); force (-0.087, 0.304, -0.245); work (0.000)
H22: at (0.028, -1.020, 2.976); relaxed (0.019, -1.011, 2.982); force (-0.444, -0.179, -0.133); work (0.001)
H23: at (-0.215, 0.663, 3.225); relaxed (-0.269, 0.704, 3.306); force (-3.738, 3.485, 0.942); work (0.211)
H24: at (2.539, 1.649, 3.155); relaxed (2.552, 1.621, 3.159); force (-0.155, -0.343, 0.438); work (0.005)
H25: at (1.296, 2.497, 2.207); relaxed (1.313, 2.491, 2.256); force (0.520, -0.786, 0.230); work (0.012)
H26: at (2.859, 2.022, 1.496); relaxed (2.791, 1.923, 1.448); force (-1.282, -1.091, 0.629); work (0.082)
H27: at (0.731, 1.034, -1.307); relaxed (0.758, 0.989, -1.339); force (-0.232, 0.060, -1.045); work (0.012)
H28: at (1.671, 1.788, -0.254); relaxed (1.661, 1.869, -0.313); force (0.512, 0.290, -0.361); work (0.020)
H29: at (0.585, -1.584, 0.094); relaxed (0.662, -1.584, 0.063); force (2.615, -2.123, -0.639); work (0.111)
H30: at (-0.736, -1.230, 1.065); relaxed (-0.782, -1.228, 1.015); force (0.652, 0.885, -1.463); work (0.022)
H31: at (-2.765, -0.096, -0.066); relaxed (-2.752, -0.101, -0.106); force (0.530, -0.392, -1.350); work (0.031)
H32: at (-4.052, 0.040, -2.225); relaxed (-4.052, 0.050, -2.198); force (-0.348, 0.115, 0.461); work (0.007)
H33: at (-0.661, -1.325, -4.446); relaxed (-0.654, -1.324, -4.414); force (1.660, -1.021, -3.539); work (-0.051)
H34: at (0.638, -1.562, -2.368); relaxed (0.647, -1.476, -2.315); force (0.207, 0.081, 0.705); work (0.023)

Sum of the work: 2.698 eV. Energy above the relaxed shape: 2.641 eV

# C=C(C)/C=C/[C@H](O)C#N

C1: at (0.936, -0.942, -2.393); relaxed (1.042, -1.021, -2.246); force (7.774, -14.698, 0.264); work (1.012)
C2: at (0.476, -0.192, -1.640); relaxed (0.320, -0.175, -1.498); force (-7.138, 8.222, 13.345); work (1.574)
C3: at (-0.167, 0.945, -2.069); relaxed (-0.333, 1.041, -2.081); force (-5.697, 6.548, -1.768); work (0.798)
C4: at (0.109, -0.426, 0.012); relaxed (0.165, -0.445, -0.070); force (5.765, -5.127, -4.212); work (0.383)
C5: at (-0.434, 0.336, 0.880); relaxed (-0.535, 0.318, 0.779); force (-4.171, 2.474, -0.280); work (0.203)
C6: at (-0.717, 0.087, 2.386); relaxed (-0.683, 0.056, 2.250); force (6.179, -5.177, -5.196); work (0.539)
O7: at (-0.099, 1.067, 2.893); relaxed (-0.210, 1.141, 3.027); force (-6.207, 4.982, 5.325); work (0.886)
C8: at (-0.024, -1.249, 2.800); relaxed (-0.029, -1.207, 2.655); force (-17.905, 31.972, -5.116); work (1.087)
N9: at (0.445, -2.107, 2.906); relaxed (0.508, -2.184, 2.959); force (17.158, -31.267, 4.319); work (1.859)
H10: at (1.142, -0.806, -3.313); relaxed (1.181, -0.857, -3.305); force (1.218, 0.581, -6.284); work (-0.016)
H11: at (1.445, -1.936, -1.713); relaxed (1.507, -1.894, -1.808); force (-1.287, 2.281, -2.753); work (0.139)
H12: at (-1.422, 0.870, -1.808); relaxed (-1.415, 1.008, -1.941); force (3.345, 0.136, -1.050); work (0.091)
H13: at (0.046, 1.934, -1.621); relaxed (0.029, 1.950, -1.598); force (0.286, -0.682, 0.962); work (0.003)
H14: at (-0.043, 1.371, -3.122); relaxed (-0.128, 1.114, -3.146); force (-0.285, -1.714, 0.706); work (0.224)
H15: at (0.756, -1.406, 0.338); relaxed (0.652, -1.340, 0.302); force (-1.960, 2.112, -0.589); work (0.182)
H16: at (-0.950, 1.286, 0.416); relaxed (-1.036, 1.217, 0.445); force (0.939, -1.593, 1.486); work (0.036)
H17: at (-1.671, -0.096, 2.541); relaxed (-1.740, -0.030, 2.506); force (-4.639, 0.445, 1.332); work (0.151)
H18: at (0.732, 1.295, 2.931); relaxed (0.703, 1.307, 2.774); force (6.626, 0.506, -0.493); work (-0.054)

Sum of the work: 9.095 eV. Energy above the relaxed shape: 9.118 eV

# CCC=C=CCc1cccs1

C1: at (2.891, -0.484, 2.123); relaxed (3.037, -0.419, 2.176); force (14.801, 12.652, 5.541); work (1.638)
C2: at (2.625, 0.935, 1.441); relaxed (2.694, 0.801, 1.326); force (3.753, -7.477, -4.725); work (0.902)
C3: at (1.414, 1.419, 1.803); relaxed (1.405, 1.444, 1.764); force (-2.739, -2.325, -6.997); work (0.120)
C4: at (0.388, 1.351, 1.018); relaxed (0.323, 1.478, 1.028); force (0.473, 1.133, 1.154); work (0.062)
C5: at (-0.725, 1.513, 0.415); relaxed (-0.748, 1.469, 0.276); force (-1.984, -2.960, -2.225); work (0.243)
C6: at (-1.711, 0.311, 0.324); relaxed (-1.754, 0.345, 0.285); force (-0.382, 0.744, -0.100); work (0.023)
C7: at (-1.894, -0.443, -0.976); relaxed (-1.792, -0.403, -1.015); force (3.346, 1.232, 1.378); work (0.168)
C8: at (-2.909, -0.529, -1.828); relaxed (-2.863, -0.619, -1.834); force (5.092, -3.651, -2.926); work (0.290)
C9: at (-2.561, -1.369, -3.009); relaxed (-2.542, -1.396, -2.983); force (2.208, 0.924, 3.319); work (0.052)
C10: at (-1.249, -1.810, -2.895); relaxed (-1.227, -1.756, -3.013); force (0.441, -0.726, -3.264); work (0.178)
S11: at (-0.362, -1.192, -1.559); relaxed (-0.376, -1.147, -1.655); force (-2.142, 0.125, -0.105); work (0.023)
H12: at (3.050, -0.141, 3.320); relaxed (3.106, -0.153, 3.231); force (-0.781, -1.522, -2.818); work (0.113)
H13: at (4.004, -0.954, 1.892); relaxed (3.991, -0.848, 1.874); force (-2.755, 1.384, 0.192); work (0.090)
H14: at (2.311, -1.098, 1.999); relaxed (2.269, -1.184, 2.074); force (-11.346, -11.273, -2.177); work (0.641)
H15: at (2.503, 0.535, 0.334); relaxed (2.612, 0.518, 0.277); force (0.797, 1.382, 1.559); work (-0.013)
H16: at (3.541, 1.426, 1.570); relaxed (3.499, 1.535, 1.401); force (0.786, 1.465, 0.120); work (0.053)
H17: at (1.417, 1.865, 2.587); relaxed (1.378, 1.881, 2.757); force (-0.950, 5.329, 9.586); work (0.876)
H18: at (-0.926, 2.156, -0.397); relaxed (-0.923, 2.285, -0.417); force (0.166, 1.442, -0.337); work (0.097)
H19: at (-2.662, 0.801, 0.464); relaxed (-2.754, 0.743, 0.465); force (-0.635, -0.342, 0.811); work (0.040)
H20: at (-1.409, -0.390, 1.091); relaxed (-1.519, -0.332, 1.106); force (-0.505, -0.089, 0.415); work (0.028)
H21: at (-3.827, -0.259, -1.751); relaxed (-3.850, -0.235, -1.616); force (-5.556, 2.194, 1.055); work (0.161)
H22: at (-3.294, -1.597, -3.708); relaxed (-3.252, -1.671, -3.748); force (-0.745, -0.551, -1.422); work (0.033)
H23: at (-0.656, -2.346, -3.754); relaxed (-0.712, -2.334, -3.760); force (-1.341, 0.910, 1.968); work (0.037)

Sum of the work: 5.855 eV. Energy above the relaxed shape: 5.399 eV